Effects of one substituent (computed, gas phase, 298.15 K, ±0.02 eV):

Bond dissociation enthalpy:

substituent	molecule	product	bond dissociation enthalpy (eV)
methoxy	COc1cccc(NCSC)c1	COc1c[c]cc(NCSC)c1 + [H]	4.869
ethyl	CCc1cccc(NCSC)c1	CCc1c[c]cc(NCSC)c1 + [H]	4.869
H	CSCNc1ccccc1	CSCNc1c[c]ccc1 + [H]	4.875
hydroxy	CSCNc1cccc(O)c1	CSCNc1c[c]cc(O)c1 + [H]	4.881
acetamido	CSCNc1cccc(NC(C)=O)c1	CSCNc1c[c]cc(NC(C)=O)c1 + [H]	4.884
methoxycarbonyl	COC(=O)c1cccc(NCSC)c1	COC(=O)c1c[c]cc(NCSC)c1 + [H]	4.889
ethynyl	C#Cc1cccc(NCSC)c1	C#Cc1c[c]cc(NCSC)c1 + [H]	4.890
carboxy	CSCNc1cccc(C(=O)O)c1	CSCNc1c[c]cc(C(=O)O)c1 + [H]	4.892
formyl	CSCNc1cccc(C=O)c1	CSCNc1c[c]cc(C=O)c1 + [H]	4.893
methylsulfonyl	CSCNc1cccc(S(C)(=O)=O)c1	CSCNc1c[c]cc(S(C)(=O)=O)c1 + [H]	4.897
cyano	CSCNc1cccc(C#N)c1	CSCNc1c[c]cc(C#N)c1 + [H]	4.907
nitro	CSCNc1cccc([N+](=O)[O-])c1	CSCNc1c[c]cc([N+](=O)[O-])c1 + [H]	4.909

Deprotonation enthalpy:

substituent	molecule	product	deprotonation enthalpy (eV)
nitro	COC(=O)CCCCC[N+](=O)[O-]	COC(=O)[CH-]CCCC[N+](=O)[O-]	15.601
cyano	COC(=O)CCCCCC#N	COC(=O)[CH-]CCCCC#N	15.605
hydroxymethyl	COC(=O)CCCCCCO	COC(=O)[CH-]CCCCCO	15.679
fluoro	COC(=O)CCCCCF	COC(=O)[CH-]CCCCF	15.812
aminomethyl	COC(=O)CCCCCCN	COC(=O)[CH-]CCCCCN	15.839
carboxy	COC(=O)CCCCCC(=O)O	COC(=O)[CH-]CCCCC(=O)O	15.855
chloro	COC(=O)CCCCCCl	COC(=O)[CH-]CCCCCl	15.893
phenyl	COC(=O)CCCCCc1ccccc1	COC(=O)[CH-]CCCCc1ccccc1	15.929
methylthio	COC(=O)CCCCCSC	COC(=O)[CH-]CCCCSC	15.997
dimethylamino	COC(=O)CCCCCN(C)C	COC(=O)[CH-]CCCCN(C)C	16.004
methoxy	COCCCCCC(=O)OC	COCCCC[CH-]C(=O)OC	16.068
methyl	CCCCCCC(=O)OC	CCCCC[CH-]C(=O)OC	16.096

Loss of hydrogen chloride:

substituent	molecule	product	reaction enthalpy (eV)
methoxycarbonyl	COC(=O)C(Cl)CCC(F)F	COC(=O)C=CCC(F)F + Cl	0.458
isopropenyl	C=C(C)C(Cl)CCC(F)F	C=C(C)C=CCC(F)F + Cl	0.474
4-aminophenyl	Nc1ccc(C(Cl)CCC(F)F)cc1	Nc1ccc(C=CCC(F)F)cc1 + Cl	0.525
acetamido	CC(=O)NC(Cl)CCC(F)F	CC(=O)NC=CCC(F)F + Cl	0.532
chloro	FC(F)CCC(Cl)Cl	FC(F)CC=CCl + Cl	0.555
trimethylsilyl	C[Si](C)(C)C(Cl)CCC(F)F	C[Si](C)(C)C=CCC(F)F + Cl	0.631
H	FC(F)CCCCl	C=CCC(F)F + Cl	0.647